## Effects of one substituent (computed, isolated molecules, 298.15 K, ±0.5 kcal/mol)

### Bond dissociation enthalpy

substituent: molecule | product | bond dissociation enthalpy (kcal/mol)
vinyl: C=CCCC(C)[N+](=O)[O-] | [CH2]C=C + [CH2]C(C)[N+](=O)[O-] | 77.1
ethynyl: C#CCCC(C)[N+](=O)[O-] | C#C[CH2] + [CH2]C(C)[N+](=O)[O-] | 80.3
cyano: CC(CCC#N)[N+](=O)[O-] | [CH2]C(C)[N+](=O)[O-] + [CH2]C#N | 83.9
amino: CC(CCN)[N+](=O)[O-] | [CH2]C(C)[N+](=O)[O-] + [CH2]N | 85.0
formyl: CC(CCC=O)[N+](=O)[O-] | [CH2]C(C)[N+](=O)[O-] + [CH2]C=O | 85.2
mercapto: CC(CCS)[N+](=O)[O-] | [CH2]C(C)[N+](=O)[O-] + [CH2]S | 85.6
acetamido: CC(=O)NCCC(C)[N+](=O)[O-] | [CH2]NC(C)=O + [CH2]C(C)[N+](=O)[O-] | 86.8
carboxy: CC(CCC(=O)O)[N+](=O)[O-] | [CH2]C(C)[N+](=O)[O-] + [CH2]C(=O)O | 88.4
methoxycarbonyl: COC(=O)CCC(C)[N+](=O)[O-] | [CH2]C(=O)OC + [CH2]C(C)[N+](=O)[O-] | 88.7
hydroxy: CC(CCO)[N+](=O)[O-] | [CH2]C(C)[N+](=O)[O-] + [CH2]O | 88.7
chloro: CC(CCCl)[N+](=O)[O-] | [CH2]C(C)[N+](=O)[O-] + [CH2]Cl | 89.9
nitro: CC(CC[N+](=O)[O-])[N+](=O)[O-] | [CH2]C(C)[N+](=O)[O-] + [CH2][N+](=O)[O-] | 90.7
methyl: CCCC(C)[N+](=O)[O-] | [CH2]C + [CH2]C(C)[N+](=O)[O-] | 90.8
ethyl: CCCCC(C)[N+](=O)[O-] | [CH2]CC + [CH2]C(C)[N+](=O)[O-] | 91.2
acetoxy: CC(=O)OCCC(C)[N+](=O)[O-] | [CH2]OC(C)=O + [CH2]C(C)[N+](=O)[O-] | 91.5
H: CCC(C)[N+](=O)[O-] | [CH3] + [CH2]C(C)[N+](=O)[O-] | 91.7
aminomethyl: CC(CCCN)[N+](=O)[O-] | [CH2]C(C)[N+](=O)[O-] + [CH2]CN | 91.9
benzyl: CC(CCCc1ccccc1)[N+](=O)[O-] | [CH2]C(C)[N+](=O)[O-] + [CH2]Cc1ccccc1 | 92.2
hydroxymethyl: CC(CCCO)[N+](=O)[O-] | [CH2]C(C)[N+](=O)[O-] + [CH2]CO | 92.3
fluoro: CC(CCF)[N+](=O)[O-] | [CH2]C(C)[N+](=O)[O-] + [CH2]F | 93.2

dimethylamino: CN(C)CS(=O)(=O)NCCN | CN(C)C[S](=O)=O + [NH]CCN | 66.7
amino: NCCNS(=O)(=O)CN | [NH]CCN + NC[S](=O)=O | 73.1
methoxy: COCS(=O)(=O)NCCN | COC[S](=O)=O + [NH]CCN | 74.1
tert-butyl: CC(C)(C)CS(=O)(=O)NCCN | CC(C)(C)C[S](=O)=O + [NH]CCN | 74.5
acetoxy: CC(=O)OCS(=O)(=O)NCCN | CC(=O)OC[S](=O)=O + [NH]CCN | 74.6
benzyl: NCCNS(=O)(=O)CCc1ccccc1 | [NH]CCN + O=[S](=O)CCc1ccccc1 | 75.0
cyclopropyl: NCCNS(=O)(=O)CC1CC1 | [NH]CCN + O=[S](=O)CC1CC1 | 75.3
aminomethyl: NCCNS(=O)(=O)CCN | [NH]CCN + NCC[S](=O)=O | 75.4
H: CS(=O)(=O)NCCN | C[S](=O)=O + [NH]CCN | 75.9
vinyl: C=CCS(=O)(=O)NCCN | C=CC[S](=O)=O + [NH]CCN | 75.9
hydroxymethyl: NCCNS(=O)(=O)CCO | [NH]CCN + O=[S](=O)CCO | 76.0
hydroxy: NCCNS(=O)(=O)CO | [NH]CCN + O=[S](=O)CO | 76.5
phenyl: NCCNS(=O)(=O)Cc1ccccc1 | [NH]CCN + O=[S](=O)Cc1ccccc1 | 76.8
ethynyl: C#CCS(=O)(=O)NCCN | C#CC[S](=O)=O + [NH]CCN | 77.1
acetamido: CC(=O)NCS(=O)(=O)NCCN | CC(=O)NC[S](=O)=O + [NH]CCN | 77.3
chloro: NCCNS(=O)(=O)CCl | [NH]CCN + O=[S](=O)CCl | 78.0
methoxycarbonyl: COC(=O)CS(=O)(=O)NCCN | COC(=O)C[S](=O)=O + [NH]CCN | 78.4
bromo: NCCNS(=O)(=O)CBr | [NH]CCN + O=[S](=O)CBr | 78.5
carboxy: NCCNS(=O)(=O)CC(=O)O | [NH]CCN + O=C(O)C[S](=O)=O | 78.6
methylsulfonyl: CS(=O)(=O)CS(=O)(=O)NCCN | CS(=O)(=O)C[S](=O)=O + [NH]CCN | 78.9

### Deprotonation enthalpy

substituent: molecule | product | deprotonation enthalpy (kcal/mol)
nitro: O=[N+]([O-])CCCCS | O=[N+]([O-])[CH-]CCCS | 351.2
methylsulfonyl: CS(=O)(=O)CCCCS | CS(=O)(=O)[CH-]CCCS | 362.0
carbamoyl: NC(=O)CCCCS | NC(=O)[CH-]CCCS | 363.8
carboxy: O=C(O)CCCCS | O=C(O)[CH-]CCCS | 364.5
methoxycarbonyl: COC(=O)CCCCS | COC(=O)[CH-]CCCS | 365.7
cyano: N#CCCCCS | N#C[CH-]CCCS | 369.7